Isomers of C15H21N3O2, computed (gas phase, 298.15 K, ±0.3 kcal/mol)

{"isomer": "COC(=O)[C@@H]1[C@H](/C=N/c2ccccc2)CCC[C@@H]1NN", "relative_enthalpy_kcal_per_mol": 0.0}
{"isomer": "COC(=O)[C@@H]1[C@@H](NN)CCC[C@@H]1/C=N/c1ccccc1", "relative_enthalpy_kcal_per_mol": 0.1}
{"isomer": "COC(=O)[C@@H]1[C@@H](/C=N\\c2ccccc2)CCC[C@H]1NN", "relative_enthalpy_kcal_per_mol": 1.2}
{"isomer": "COC(=O)[C@@H]1[C@@H](NN)CCC[C@@H]1/C=N\\c1ccccc1", "relative_enthalpy_kcal_per_mol": 3.7}